Bonds broken and formed (computed, isolated molecules, 298.15 K, bond dissociation enthalpies in kJ/mol, ±3 kJ/mol)

O=C(O)CCC(O)(O)c1ccc([N+](=O)[O-])cc1 + O → O=C(O)CO + CC(O)(O)c1ccc([N+](=O)[O-])cc1; broken C-C in O=C(O)CCC(O)(O)c1ccc([N+](=O)[O-])cc1 377.5, O-H in O 496.4; formed C-O in O=C(O)CO 379.1, C-H in CC(O)(O)c1ccc([N+](=O)[O-])cc1 432.3; ΔH 873.9 - 811.4 = 62.5 kJ/mol

O=[N+]([O-])C(O)(O)Cc1cccs1 + [H][H] → O=[NH+][O-] + OC(O)Cc1cccs1; broken N-C in O=[N+]([O-])C(O)(O)Cc1cccs1 254.6, H-H in [H][H] 435.4; formed N-H in O=[NH+][O-] 294.5, C-H in OC(O)Cc1cccs1 400.0; ΔH 690.0 - 694.5 = -4.5 kJ/mol

O=[N+]([O-])c1ccc(C(O)(O)CCl)cc1 + N → NC(O)(CCl)c1ccc([N+](=O)[O-])cc1 + O; broken C-O in O=[N+]([O-])c1ccc(C(O)(O)CCl)cc1 363.5, N-H in N 448.6; formed C-N in NC(O)(CCl)c1ccc([N+](=O)[O-])cc1 323.6, O-H in O 496.4; ΔH 812.1 - 820.0 = -7.9 kJ/mol